Conformers, computed (gas phase, atoms numbered as in the SMILES, hydrogens last, ±0.4 kJ/mol)

C[C@@H]1CC[C@H](S)[C@H](N(C)C)C1

{"conformer": "1", "shape": "C4-C5-S6-H21 -154°; C5-C7-N8-C9 -180°; C1 on C2 equatorial; S6 on C5 axial; N8 on C7 equatorial", "energy_above_the_lowest_kj_per_mol": 0.00}
{"conformer": "2", "shape": "C4-C5-S6-H21 53°; C5-C7-N8-C9 52°; C1 on C2 equatorial; S6 on C5 axial; N8 on C7 equatorial", "energy_above_the_lowest_kj_per_mol": 13.06}
{"conformer": "3", "shape": "C4-C5-S6-H21 51°; C5-C7-N8-C9 -92°; C1 on C2 equatorial; S6 on C5 axial; N8 on C7 equatorial", "energy_above_the_lowest_kj_per_mol": 16.39}
{"conformer": "4", "shape": "C4-C5-S6-H21 -151°; C5-C7-N8-C9 63°", "energy_above_the_lowest_kj_per_mol": 29.04}

COc1ccc([C@@H]2CC[C@H]2CC(C)=O)cc1

{"conformer": "1", "shape": "C1-O2-C3-C4 179°; C5-C6-C7-C8 39°; C9-C10-C11-C12 164°; C10-C11-C12-C13 61°", "energy_above_the_lowest_kj_per_mol": 0.00}
{"conformer": "2", "shape": "C1-O2-C3-C4 -180°; C5-C6-C7-C8 49°; C9-C10-C11-C12 -71°; C10-C11-C12-C13 180°", "energy_above_the_lowest_kj_per_mol": 3.29}
{"conformer": "3", "shape": "C1-O2-C3-C4 0°; C5-C6-C7-C8 -133°; C9-C10-C11-C12 -66°; C10-C11-C12-C13 -80°", "energy_above_the_lowest_kj_per_mol": 5.59}
{"conformer": "4", "shape": "C1-O2-C3-C4 -180°; C5-C6-C7-C8 102°; C9-C10-C11-C12 -70°; C10-C11-C12-C13 175°", "energy_above_the_lowest_kj_per_mol": 7.08}
{"conformer": "5", "shape": "C1-O2-C3-C4 2°; C5-C6-C7-C8 -131°; C9-C10-C11-C12 56°; C10-C11-C12-C13 174°", "energy_above_the_lowest_kj_per_mol": 8.09}

NCC[C@@](N)(O)[C@@H]1CO1

{"conformer": "1", "shape": "H10-N1-C2-C3 -74°; N1-C2-C3-C4 -64°; C2-C3-C4-N5 -59°; C3-C4-N5-H16 163°; C3-C4-O6-H18 -36°; hydrogen bond O6-H···N1 1.89 Å", "energy_above_the_lowest_kj_per_mol": 0.00}
{"conformer": "2", "shape": "H10-N1-C2-C3 72°; N1-C2-C3-C4 64°; C2-C3-C4-N5 177°; C3-C4-N5-H16 -176°; C3-C4-O6-H18 35°; hydrogen bond O6-H···N1 1.91 Å", "energy_above_the_lowest_kj_per_mol": 2.31}
{"conformer": "3", "shape": "H10-N1-C2-C3 170°; N1-C2-C3-C4 -60°; C2-C3-C4-N5 -57°; C3-C4-N5-H16 -173°; C3-C4-O6-H18 -47°; hydrogen bond O6-H···N1 1.96 Å", "energy_above_the_lowest_kj_per_mol": 4.73}
{"conformer": "4", "shape": "H10-N1-C2-C3 -70°; N1-C2-C3-C4 -66°; C2-C3-C4-N5 -60°; C3-C4-N5-H16 166°; C3-C4-O6-H18 -35°; hydrogen bond O6-H···N1 1.87 Å", "energy_above_the_lowest_kj_per_mol": 9.45}
{"conformer": "5", "shape": "H10-N1-C2-C3 -170°; N1-C2-C3-C4 61°; C2-C3-C4-N5 -179°; C3-C4-N5-H16 -58°; C3-C4-O6-H18 35°; hydrogen bond O6-H···N1 1.91 Å", "energy_above_the_lowest_kj_per_mol": 12.21}